Computed electron affinities of radicals (gas phase, 298.15 K, ±2 kJ/mol)

radical	anion	electron affinity (kJ/mol)
CC(C)(C)[C](N)C(=O)NCc1ccccc1	CC(C)(C)[C-](N)C(=O)NCc1ccccc1	114.1
[CH2]C(=O)NC=CCC	[CH2-]C(=O)NC=CCC	175.2
CN(CO)C(=O)[CH]F	CN(CO)C(=O)[CH-]F	186.8
COC(=O)c1nc2ccc([NH])cc2[nH]1	COC(=O)c1nc2ccc([NH-])cc2[nH]1	198.0
[CH2]C(=O)c1cccc(NC(=O)CCO)c1	[CH2-]C(=O)c1cccc(NC(=O)CCO)c1	225.3
C=CCC(C=C)CC([S])C=C	C=CCC(C=C)CC([S-])C=C	226.9
CC(=O)c1cccc(NC(=O)[CH]CO)c1	CC(=O)c1cccc(NC(=O)[CH-]CO)c1	227.7
CCC=C[N]C(C)=O	CCC=C[N-]C(C)=O	228.2
CC(=O)Oc1cccc2c1[N]C(N(C)C)=C2	CC(=O)Oc1cccc2cc(N(C)C)[n-]c12	237.4
[CH2]C(=O)Oc1cccc2cc(N(C)C)[nH]c12	[CH2-]C(=O)Oc1cccc2cc(N(C)C)[nH]c12	237.7
[CH2]S(=O)(=O)c1ccnc(N(C)C)n1	[CH2-]S(=O)(=O)c1ccnc(N(C)C)n1	245.0
CN(C[O])C(=O)CF	CN(C[O-])C(=O)CF	273.5
COC(=O)C1=Nc2ccc(N)cc2[N]1	COC(=O)c1nc2ccc(N)cc2[n-]1	292.8
CC(C)(C)C(N)C(=O)[N]Cc1ccccc1	CC(C)(C)C(N)C(=O)[N-]Cc1ccccc1	301.0
CC(=O)c1cccc([N]C(=O)CCO)c1	CC(=O)c1cccc([N-]C(=O)CCO)c1	318.7